Molecules relaxed and distorted, calculated positions (Å). Atoms in the order of the SMILES, hydrogens last

COc1ccc([C@H]2[C@H]3C=CC=C[C@H]32)cc1:

312 meV higher:
atom x y z
C1 4.248 0.983 1.404
O2 3.106 0.560 2.093
C3 1.920 0.651 1.423
C4 0.801 0.265 2.145
C5 -0.458 0.273 1.525
C6 -0.592 0.730 0.244
C7 -1.938 0.841 -0.403
C8 -2.266 0.220 -1.731
C9 -1.331 -0.642 -2.420
C10 -0.878 -1.799 -1.865
C11 -1.449 -2.319 -0.637
C12 -2.481 -1.684 -0.012
C13 -2.877 -0.365 -0.440
C14 0.536 1.123 -0.461
C15 1.797 1.099 0.118
H16 4.233 2.025 1.158
H17 5.065 0.848 2.153
H18 4.423 0.405 0.526
H19 0.927 -0.105 3.180
H20 -1.322 -0.032 2.069
H21 -2.457 1.730 -0.271
H22 -2.924 0.845 -2.413
H23 -1.020 -0.351 -3.405
H24 -0.182 -2.438 -2.336
H25 -1.117 -3.279 -0.278
H26 -2.980 -2.117 0.812
H27 -3.898 -0.103 -0.240
H28 0.462 1.469 -1.480
H29 2.690 1.418 -0.440

Relaxed:
atom x y z
C1 4.269 0.981 1.415
O2 3.109 0.567 2.108
C3 1.929 0.646 1.434
C4 0.796 0.244 2.144
C5 -0.448 0.282 1.540
C6 -0.600 0.721 0.221
C7 -1.948 0.823 -0.397
C8 -2.274 0.205 -1.736
C9 -1.318 -0.676 -2.414
C10 -0.878 -1.821 -1.856
C11 -1.463 -2.331 -0.632
C12 -2.469 -1.681 -0.016
C13 -2.905 -0.344 -0.431
C14 0.538 1.117 -0.470
C15 1.800 1.088 0.121
H16 4.202 2.031 1.127
H17 5.094 0.848 2.106
H18 4.437 0.372 0.525
H19 0.917 -0.096 3.162
H20 -1.319 -0.040 2.094
H21 -2.444 1.772 -0.239
H22 -2.906 0.805 -2.376
H23 -0.984 -0.392 -3.402
H24 -0.151 -2.428 -2.376
H25 -1.150 -3.301 -0.272
H26 -2.995 -2.151 0.805
H27 -3.941 -0.099 -0.240
H28 0.445 1.452 -1.494
H29 2.660 1.404 -0.449

CC(=O)COS(=O)(=O)O:

Relaxed:
atom x y z
C1 -1.108 -1.941 0.779
C2 -0.456 -0.859 -0.028
O3 -0.820 -0.580 -1.152
C4 0.687 -0.139 0.654
O5 1.443 0.692 -0.213
S6 0.787 2.064 -0.697
O7 1.839 2.980 -0.869
O8 -0.309 2.329 0.167
O9 0.283 1.675 -2.111
H10 -1.271 -1.612 1.805
H11 -2.048 -2.227 0.320
H12 -0.443 -2.805 0.813
H13 1.393 -0.870 1.047
H14 0.280 0.436 1.487
H15 -0.254 0.858 -2.003

2753 meV higher:
atom x y z
C1 -1.108 -1.974 0.757
C2 -0.486 -0.793 -0.024
O3 -0.680 -0.609 -1.127
C4 0.616 -0.128 0.516
O5 1.435 0.661 -0.287
S6 0.909 2.038 -0.827
O7 1.868 3.013 -0.988
O8 -0.350 2.294 0.250
O9 0.336 1.617 -2.216
H10 -1.251 -1.630 1.861
H11 -2.021 -2.260 0.255
H12 -0.427 -2.756 0.720
H13 1.383 -0.866 1.050
H14 0.204 0.324 1.363
H15 -0.297 0.844 -2.018

CC#CC#CCC(N)=O:

Relaxed:
atom x y z
C1 1.428 -3.995 -0.601
C2 1.140 -2.572 -0.484
C3 0.901 -1.390 -0.386
C4 0.623 -0.051 -0.271
C5 0.382 1.132 -0.172
C6 0.040 2.541 -0.031
C7 -1.338 2.839 0.560
N8 -2.085 1.766 0.902
O9 -1.704 3.988 0.700
H10 2.078 -4.184 -1.454
H11 1.924 -4.359 0.296
H12 0.508 -4.560 -0.739
H13 0.076 3.042 -0.998
H14 0.764 3.045 0.610
H15 -2.993 1.926 1.296
H16 -1.745 0.833 0.769

9784 meV higher:
atom x y z
C1 1.324 -3.808 -0.540
C2 0.977 -2.378 -0.528
C3 0.765 -1.414 -0.513
C4 0.410 -0.124 -0.189
C5 0.385 0.970 -0.225
C6 -0.029 2.614 0.126
C7 -1.390 2.933 0.585
N8 -2.067 1.840 0.869
O9 -1.624 4.283 0.706
H10 2.204 -4.385 -1.394
H11 1.705 -4.408 0.256
H12 0.519 -4.505 -0.950
H13 0.035 2.967 -1.018
H14 0.653 2.982 0.528
H15 -2.903 1.853 1.303
H16 -1.737 0.862 0.863